## Conformers of O=C(CC(F)F)/N=C\c1cccs1 (calculated, gas phase, atoms numbered as in the SMILES, hydrogens last, ±0.1 kcal/mol)

conformer: shape | ΔE (kcal/mol)
- 1: O1-C2-C3-C4 -17°; C2-C3-C4-F5 -71°; O1-C2-N7-C8 91°; N7-C8-C9-C10 -7° | 0.00
- 2: O1-C2-C3-C4 -18°; C2-C3-C4-F5 170°; O1-C2-N7-C8 79°; N7-C8-C9-C10 171° | 0.21
- 3: O1-C2-C3-C4 -12°; C2-C3-C4-F5 -75°; O1-C2-N7-C8 -81°; N7-C8-C9-C10 -171° | 0.81